**Calculated vibrations (gas phase, harmonic)**

O=C(CCF)/N=C\Br, C4H5BrFNO

Harmonic vibrations (cm^-1): 32, 62, 103, 119, 154, 272, 377, 394, 488, 582, 642, 708, 816, 869, 892, 1050, 1093, 1097, 1140, 1234, 1304, 1316, 1355, 1439, 1471, 1527, 1708, 1791, 3055, 3085, 3099, 3144, 3195
Zero-point energy: 2.456 eV
Entropy at 298.15 K (vibrations below 60 cm^-1 counted as 60): 402.4 J/(mol K)
Rotational constants (GHz): 2.443, 0.633, 0.567

O=C(CCF)/N=C/C1CC1, C7H10FNO

Harmonic vibrations (cm^-1): 26, 50, 93, 114, 121, 163, 257, 302, 346, 393, 422, 546, 608, 660, 782, 838, 841, 873, 895, 917, 967, 1015, 1023, 1058, 1070, 1087, 1109, 1133, 1180, 1208, 1213, 1229, 1245, 1290, 1344, 1397, 1431, 1438, 1451, 1476, 1512, 1513, 1695, 1765, 3039, 3052, 3077, 3111, 3138, 3152, 3156, 3206, 3241, 3254
Zero-point energy: 4.434 eV
Entropy at 298.15 K (vibrations below 60 cm^-1 counted as 60): 426.2 J/(mol K)
Rotational constants (GHz): 3.432, 0.514, 0.499